Enthalpies of homolysis (computed, isolated molecules, 298.15 K, some bonds left out, from a machine-learned potential, ±2 kJ/mol)

COCCSSCB(O)O:

bond	radicals formed	enthalpy of homolysis (kJ/mol)
B-O	COCCSSC[B]O + hydroxyl radical ([OH])	622
O-H	COCCSSCB([O])O + hydrogen atom ([H])	479
C-B	[CH2]SSCCOC + O[B]O	413
C-H	[CH2]OCCSSCB(O)O + hydrogen atom ([H])	405
C-H	COC[CH]SSCB(O)O + hydrogen atom ([H])	397
C-H	CO[CH]CSSCB(O)O + hydrogen atom ([H])	388
C-H	COCCSS[CH]B(O)O + hydrogen atom ([H])	369
C-O	methoxy radical (C[O]) + [CH2]CSSCB(O)O	353
C-O	methyl radical ([CH3]) + [O]CCSSCB(O)O	349
C-C	[CH2]OC + [CH2]SSCB(O)O	339
S-S	COCC[S] + OB(O)C[S]	268
C-S	[CH2]COC + OB(O)CS[S]	242
C-S	COCCS[S] + [CH2]B(O)O	231

COCCSSCOC(F)(F)F:

bond	radicals formed	enthalpy of homolysis (kJ/mol)
C-F	COCCSSCO[C](F)F + fluorine atom ([F])	533
C-O	COCCSSC[O] + F[C](F)F	420
C-H	[CH2]OCCSSCOC(F)(F)F + hydrogen atom ([H])	405
C-H	COC[CH]SSCOC(F)(F)F + hydrogen atom ([H])	403
C-H	COCCSS[CH]OC(F)(F)F + hydrogen atom ([H])	402
C-H	CO[CH]CSSCOC(F)(F)F + hydrogen atom ([H])	387
C-O	[CH2]SSCCOC + [O]C(F)(F)F	382
C-O	methoxy radical (C[O]) + [CH2]CSSCOC(F)(F)F	355
C-O	methyl radical ([CH3]) + [O]CCSSCOC(F)(F)F	355
C-C	[CH2]OC + [CH2]SSCOC(F)(F)F	345
S-S	COCC[S] + FC(F)(F)OC[S]	278
C-S	[CH2]COC + FC(F)(F)OCS[S]	266
C-S	COCCS[S] + [CH2]OC(F)(F)F	242

COCSSC:

bond	radicals formed	enthalpy of homolysis (kJ/mol)
C-H	[CH2]OCSSC + hydrogen atom ([H])	406
C-H	[CH2]SSCOC + hydrogen atom ([H])	402
C-H	CO[CH]SSC + hydrogen atom ([H])	387
C-O	methoxy radical (C[O]) + [CH2]SSC	339
S-S	COC[S] + C[S]	271
C-S	COCS[S] + methyl radical ([CH3])	254
C-S	[CH2]OC + CS[S]	237

COCSSCC(C)(C)C:

bond	radicals formed	enthalpy of homolysis (kJ/mol)
C-H	[CH2]C(C)(C)CSSCOC + hydrogen atom ([H])	428
C-H	[CH2]OCSSCC(C)(C)C + hydrogen atom ([H])	406
C-H	COCSS[CH]C(C)(C)C + hydrogen atom ([H])	401
C-H	CO[CH]SSCC(C)(C)C + hydrogen atom ([H])	387
C-C	COCSSC[C](C)C + methyl radical ([CH3])	355
C-C	[CH2]SSCOC + tert-butyl radical (C[C](C)C)	343
C-O	methyl radical ([CH3]) + CC(C)(C)CSSC[O]	341
C-O	methoxy radical (C[O]) + [CH2]SSCC(C)(C)C	339
S-S	COC[S] + CC(C)(C)C[S]	272
C-S	COCS[S] + [CH2]C(C)(C)C	258
C-S	[CH2]OC + CC(C)(C)CS[S]	238

COCSSCC1CO1:

bond	radicals formed	enthalpy of homolysis (kJ/mol)
C-H	COCSSC[C]1CO1 + hydrogen atom ([H])	435
C-H	COCSSCC1[CH]O1 + hydrogen atom ([H])	433
C-H	[CH2]OCSSCC1CO1 + hydrogen atom ([H])	405
C-H	COCSS[CH]C1CO1 + hydrogen atom ([H])	390
C-H	CO[CH]SSCC1CO1 + hydrogen atom ([H])	388
C-C	[CH2]SSCOC + [CH]1CO1	382
C-O	methyl radical ([CH3]) + [O]CSSCC1CO1	342
C-O	methoxy radical (C[O]) + [CH2]SSCC1CO1	339
S-S	COC[S] + [S]CC1CO1	278
C-S	COCS[S] + [CH2]C1CO1	247
C-S	[CH2]OC + [S]SCC1CO1	241

COCSSCC=O:

bond	radicals formed	enthalpy of homolysis (kJ/mol)
C-H	[CH2]OCSSCC=O + hydrogen atom ([H])	410
C-H	CO[CH]SSCC=O + hydrogen atom ([H])	385
C-H	COCSSC[C]=O + hydrogen atom ([H])	379
C-H	COCSS[CH]C=O + hydrogen atom ([H])	368
C-O	methyl radical ([CH3]) + [O]CSSCC=O	353
C-O	methoxy radical (C[O]) + [CH2]SSCC=O	346
C-C	[CH2]SSCOC + formyl radical ([CH]=O)	330
S-S	COC[S] + O=CC[S]	281
C-S	[CH2]OC + O=CCS[S]	249
C-S	COCS[S] + [CH2]C=O	228

COCSSCCC#N:

bond	radicals formed	enthalpy of homolysis (kJ/mol)
C-C	[CH2]CSSCOC + [C]#N	502
C-H	[CH2]OCSSCCC#N + hydrogen atom ([H])	406
C-H	COCSS[CH]CC#N + hydrogen atom ([H])	399
C-H	COCSSC[CH]C#N + hydrogen atom ([H])	383
C-H	CO[CH]SSCCC#N + hydrogen atom ([H])	380
C-O	methyl radical ([CH3]) + N#CCCSSC[O]	347
C-O	methoxy radical (C[O]) + [CH2]SSCCC#N	341
C-C	[CH2]SSCOC + [CH2]C#N	327
S-S	COC[S] + N#CCC[S]	281
C-S	COCS[S] + [CH2]CC#N	260
C-S	[CH2]OC + N#CCCS[S]	244

COc1ccc(CSSCCC(=O)O)cc1:

bond	radicals formed	enthalpy of homolysis (kJ/mol)
C-H	COc1[c]cc(CSSCCC(=O)O)cc1 + hydrogen atom ([H])	474
C-H	COc1c[c]c(CSSCCC(=O)O)cc1 + hydrogen atom ([H])	472
O-H	COc1ccc(CSSCCC([O])=O)cc1 + hydrogen atom ([H])	459
C-O	COc1ccc(CSSCC[C]=O)cc1 + hydroxyl radical ([OH])	457
C-O	methoxy radical (C[O]) + O=C(O)CCSSCc1cc[c]cc1	429
C-C	COc1cc[c]cc1 + [CH2]SSCCC(=O)O	423
C-H	[CH2]Oc1ccc(CSSCCC(=O)O)cc1 + hydrogen atom ([H])	409
C-H	COc1ccc(CSSC[CH]C(=O)O)cc1 + hydrogen atom ([H])	393
C-H	COc1ccc(CSS[CH]CC(=O)O)cc1 + hydrogen atom ([H])	390
C-C	[CH2]CSSCc1ccc(OC)cc1 + O=[C]O	387
C-H	COc1ccc([CH]SSCCC(=O)O)cc1 + hydrogen atom ([H])	365
C-C	[CH2]SSCc1ccc(OC)cc1 + [CH2]C(=O)O	344
S-S	COc1ccc(C[S])cc1 + O=C(O)CC[S]	290
C-O	methyl radical ([CH3]) + [O]c1ccc(CSSCCC(=O)O)cc1	274
C-S	COc1ccc(CS[S])cc1 + [CH2]CC(=O)O	257
C-S	[CH2]c1ccc(OC)cc1 + O=C(O)CCS[S]	207